Calculated geometry (gas phase, Å, at the energy minimum)

17
C5H4N2O6
H 0.144 -3.344 -2.616
H -0.574 2.723 4.412
N -0.509 2.348 -0.571
O 0.280 -2.053 -0.995
H 0.544 -4.050 -1.023
O -1.185 2.649 3.671
O -1.315 2.130 1.579
C -0.061 0.238 -0.887
N -0.503 0.271 0.330
O 0.693 1.959 2.621
O 0.845 -0.821 -2.799
C 0.719 -3.226 -1.702
C 0.412 -0.930 -1.685
C -0.759 1.601 0.466
O -0.035 1.427 -1.495
H 1.774 -3.138 -1.946
C -0.470 2.217 2.640

Structure: COC(=O)c1nc(OC(=O)O)no1

20
C7H11NO
H -1.718 0.710 -0.317
C -0.839 0.646 -0.960
N -0.320 0.766 1.914
H 1.053 -0.366 -0.972
H -1.168 -1.587 0.751
H 0.043 0.908 2.845
H 1.400 -2.733 -0.582
C 0.058 3.104 -1.476
C -0.361 1.994 -1.258
H 1.409 -0.313 1.500
H -0.732 1.648 1.635
H 0.152 -3.692 0.366
H 0.414 4.081 -1.688
C 0.767 0.413 0.999
H -1.155 0.156 -1.881
H 1.391 1.268 0.724
C 0.222 -0.227 -0.276
C 0.386 -2.803 -0.205
O -0.626 -2.398 -1.132
C -0.374 -1.575 0.013

Structure: C#CC[C@@H](CN)[C@@H]1CO1